Enthalpies of homolysis, computed (gas phase, 298.15 K, some bonds left out, ±2 kJ/mol)

**CS(=O)(=O)c1cnccc1F**

{"bond": "C-F", "radicals_formed": "CS(=O)(=O)c1[c]ccnc1 + fluorine atom ([F])", "enthalpy_of_homolysis_kj_per_mol": 522.0}
{"bond": "C-H", "radicals_formed": "CS(=O)(=O)c1cnc[c]c1F + hydrogen atom ([H])", "enthalpy_of_homolysis_kj_per_mol": 485.8}
{"bond": "C-H", "radicals_formed": "CS(=O)(=O)c1[c]nccc1F + hydrogen atom ([H])", "enthalpy_of_homolysis_kj_per_mol": 460.7}
{"bond": "C-H", "radicals_formed": "CS(=O)(=O)c1cn[c]cc1F + hydrogen atom ([H])", "enthalpy_of_homolysis_kj_per_mol": 452.6}
{"bond": "C-H", "radicals_formed": "[CH2]S(=O)(=O)c1cnccc1F + hydrogen atom ([H])", "enthalpy_of_homolysis_kj_per_mol": 437.6}
{"bond": "C-S", "radicals_formed": "C[S](=O)=O + Fc1[c]cncc1", "enthalpy_of_homolysis_kj_per_mol": 339.2}
{"bond": "C-S", "radicals_formed": "methyl radical ([CH3]) + O=[S](=O)c1cnccc1F", "enthalpy_of_homolysis_kj_per_mol": 307.7}

**C=CCC=CC=[N+]=[N-]**

{"bond": "C-H", "radicals_formed": "[CH]=CCC=CC=[N+]=[N-] + hydrogen atom ([H])", "enthalpy_of_homolysis_kj_per_mol": 465.3}
{"bond": "C-H", "radicals_formed": "C=CC[C]=CC=[N+]=[N-] + hydrogen atom ([H])", "enthalpy_of_homolysis_kj_per_mol": 458.4}
{"bond": "C-H", "radicals_formed": "C=[C]CC=CC=[N+]=[N-] + hydrogen atom ([H])", "enthalpy_of_homolysis_kj_per_mol": 451.0}
{"bond": "C-C", "radicals_formed": "[CH]=CCC=C + [CH]=[N+]=[N-]", "enthalpy_of_homolysis_kj_per_mol": 429.1}
{"bond": "C-H", "radicals_formed": "C=CCC=C[C]=[N+]=[N-] + hydrogen atom ([H])", "enthalpy_of_homolysis_kj_per_mol": 385.7}
{"bond": "C-H", "radicals_formed": "C=CCC=[C]C=[N+]=[N-] + hydrogen atom ([H])", "enthalpy_of_homolysis_kj_per_mol": 380.9}
{"bond": "C-C", "radicals_formed": "allyl radical ([CH2]C=C) + [CH]=CC=[N+]=[N-]", "enthalpy_of_homolysis_kj_per_mol": 364.5}
{"bond": "C-C", "radicals_formed": "vinyl radical ([CH]=C) + [CH2]C=CC=[N+]=[N-]", "enthalpy_of_homolysis_kj_per_mol": 329.7}
{"bond": "C-H", "radicals_formed": "C=C[CH]C=CC=[N+]=[N-] + hydrogen atom ([H])", "enthalpy_of_homolysis_kj_per_mol": 295.7}

**O=C(COO)CC1CC1**

{"bond": "C-H", "radicals_formed": "O=C(COO)CC1[CH]C1 + hydrogen atom ([H])", "enthalpy_of_homolysis_kj_per_mol": 455.0}
{"bond": "C-H", "radicals_formed": "O=C(COO)C[C]1CC1 + hydrogen atom ([H])", "enthalpy_of_homolysis_kj_per_mol": 446.3}
{"bond": "C-C", "radicals_formed": "[CH2]C(=O)COO + [CH]1CC1", "enthalpy_of_homolysis_kj_per_mol": 387.4}
{"bond": "O-H", "radicals_formed": "[O]OCC(=O)CC1CC1 + hydrogen atom ([H])", "enthalpy_of_homolysis_kj_per_mol": 369.6}
{"bond": "C-H", "radicals_formed": "O=C([CH]C1CC1)COO + hydrogen atom ([H])", "enthalpy_of_homolysis_kj_per_mol": 365.6}
{"bond": "C-H", "radicals_formed": "O=C([CH]OO)CC1CC1 + hydrogen atom ([H])", "enthalpy_of_homolysis_kj_per_mol": 354.9}
{"bond": "C-C", "radicals_formed": "O=[C]COO + [CH2]C1CC1", "enthalpy_of_homolysis_kj_per_mol": 342.4}
{"bond": "C-O", "radicals_formed": "[CH2]C(=O)CC1CC1 + [O]O", "enthalpy_of_homolysis_kj_per_mol": 269.2}
{"bond": "O-O", "radicals_formed": "[O]CC(=O)CC1CC1 + hydroxyl radical ([OH])", "enthalpy_of_homolysis_kj_per_mol": 186.2}